Conformers of CC#CCC(=O)/N=C\c1ccc(C(F)(F)F)cc1 (computed, gas phase, atoms numbered as in the SMILES, hydrogens last, from a machine-learned potential, ±0.1 kcal/mol)

conformer  shape                                                                          ΔE (kcal/mol)
1          C3-C4-C5-O6 121°; C4-C5-N7-C8 96°; N7-C8-C9-C10 25°; C11-C12-C13-F14 38°       0.00
2          C3-C4-C5-O6 122°; C4-C5-N7-C8 97°; N7-C8-C9-C10 23°; C11-C12-C13-F14 20°       0.00
3          C3-C4-C5-O6 -120°; C4-C5-N7-C8 -97°; N7-C8-C9-C10 -23°; C11-C12-C13-F14 87°    0.05
4          C3-C4-C5-O6 119°; C4-C5-N7-C8 97°; N7-C8-C9-C10 23°; C11-C12-C13-F14 5°        0.12
5          C3-C4-C5-O6 -123°; C4-C5-N7-C8 -96°; N7-C8-C9-C10 153°; C11-C12-C13-F14 -177°  0.14